Computed reaction thermochemistry (gas phase, 298.15 K, machine-learned potential, ±0.7 kcal/mol)

| reaction | ΔH (kcal/mol) | Gibbs energy of reaction (kcal/mol) |
| --- | --- | --- |
| O=C(OCF)c1cccc(F)c1 + methane (C) ⇌ Cc1cccc(F)c1 + O=COCF | 9.6 | 6.6 |
| CCN1CCOC(C#N)C1 + chlorine (ClCl) ⇌ CCN1CC(Cl)OC(C#N)C1 + hydrogen chloride (Cl) | -29.8 | -29.3 |